Isomers (computed, gas phase, 298.15 K)

C8H15BrO2 (±0.2 kcal/mol)

isomer,enthalpy above the lowest of these (kcal/mol)
OCC[C@H]1COCC[C@H](Br)C1,0.6
OCC[C@H]1COCC[C@@H](Br)C1,0.0

C8H8F3NO (±0.6 kcal/mol)

isomer,enthalpy above the lowest of these (kcal/mol)
C=CO[C@H](/C=C/CC#N)C(F)(F)F,26.4
NC(=O)/C=C/C=C/C=C/C(F)(F)F,0.0